## Conformers, computed (isolated molecules, atoms numbered as in the SMILES, hydrogens last, from a machine-learned potential, ±0.1 kcal/mol)

### CP(C)[C@H]1CC[C@H]2[C@H](NC3CSC3)CCN[C@H]2C1

conformer: shape | ΔE (kcal/mol)
1: C1-P2-C4-C5 163°; C7-C8-N9-C10 72°; C8-N9-C10-C11 154° | 0.00
2: C1-P2-C4-C5 164°; C7-C8-N9-C10 84°; C8-N9-C10-C11 71° | 0.52
3: C1-P2-C4-C5 -84°; C7-C8-N9-C10 85°; C8-N9-C10-C11 71° | 1.41
4: C1-P2-C4-C5 42°; C7-C8-N9-C10 84°; C8-N9-C10-C11 72° | 1.48
5: C1-P2-C4-C5 -85°; C7-C8-N9-C10 152°; C8-N9-C10-C11 -70° | 2.91

### CP(C)[C@H]1CC[C@H]2[C@H](C[C@H]1CCCN1CCNC1)C[C@H]2NN

1: C1-P2-C4-C5 77°; C9-C10-C11-C12 -62°; C10-C11-C12-C13 178°; C11-C12-C13-N14 -178°; C12-C13-N14-C15 174° | 0.00
2: C1-P2-C4-C5 54°; C9-C10-C11-C12 -74°; C10-C11-C12-C13 -177°; C11-C12-C13-N14 -177°; C12-C13-N14-C15 -67° | 0.07
3: C1-P2-C4-C5 65°; C9-C10-C11-C12 -54°; C10-C11-C12-C13 -173°; C11-C12-C13-N14 -172°; C12-C13-N14-C15 178° | 0.79
4: C1-P2-C4-C5 70°; C9-C10-C11-C12 74°; C10-C11-C12-C13 -173°; C11-C12-C13-N14 59°; C12-C13-N14-C15 66° | 2.50
5: C1-P2-C4-C5 -164°; C9-C10-C11-C12 -58°; C10-C11-C12-C13 -176°; C11-C12-C13-N14 -58°; C12-C13-N14-C15 178° | 4.64

### CP(C)[C@H]1CC[C@H]2[C@@H](C[C@@H]1CCCN1CCNC1)C[C@H]2NN

1: C1-P2-C4-C5 40°; C9-C10-C11-C12 -64°; C10-C11-C12-C13 180°; C11-C12-C13-N14 179°; C12-C13-N14-C15 67° | 0.00
2: C1-P2-C4-C5 162°; C9-C10-C11-C12 94°; C10-C11-C12-C13 -64°; C11-C12-C13-N14 73°; C12-C13-N14-C15 70° | 0.44
3: C1-P2-C4-C5 52°; C9-C10-C11-C12 -69°; C10-C11-C12-C13 178°; C11-C12-C13-N14 -179°; C12-C13-N14-C15 65° | 0.47
4: C1-P2-C4-C5 132°; C9-C10-C11-C12 73°; C10-C11-C12-C13 176°; C11-C12-C13-N14 -53°; C12-C13-N14-C15 -62° | 0.74
5: C1-P2-C4-C5 48°; C9-C10-C11-C12 57°; C10-C11-C12-C13 162°; C11-C12-C13-N14 65°; C12-C13-N14-C15 158° | 1.51

### CP(C)[C@H]1CC[C@@H]2[C@H](C[C@H]1CCCN1CCNC1)C[C@H]2NN

1: C1-P2-C4-C5 68°; C9-C10-C11-C12 72°; C10-C11-C12-C13 -168°; C11-C12-C13-N14 -177°; C12-C13-N14-C15 176° | 0.00
2: C1-P2-C4-C5 -31°; C9-C10-C11-C12 -55°; C10-C11-C12-C13 -173°; C11-C12-C13-N14 -57°; C12-C13-N14-C15 -63° | 0.94
3: C1-P2-C4-C5 74°; C9-C10-C11-C12 -166°; C10-C11-C12-C13 168°; C11-C12-C13-N14 -62°; C12-C13-N14-C15 176° | 1.45
4: C1-P2-C4-C5 -27°; C9-C10-C11-C12 -60°; C10-C11-C12-C13 178°; C11-C12-C13-N14 -60°; C12-C13-N14-C15 -62° | 1.54
5: C1-P2-C4-C5 -28°; C9-C10-C11-C12 -58°; C10-C11-C12-C13 -174°; C11-C12-C13-N14 -178°; C12-C13-N14-C15 -61° | 2.87

### CP(C)[C@H]1CC[C@H]2CC[C@H](/C=N\O)S[C@@]2(S(=O)(=O)C2CC2)C1

1: C1-P2-C4-C5 64°; C9-C10-C11-N12 84°; C11-N12-O13-H41 178°; S14-C15-S16-O17 166°; C15-S16-C19-C20 96° | 0.00
2: C1-P2-C4-C5 167°; C9-C10-C11-N12 133°; C11-N12-O13-H41 -180°; S14-C15-S16-O17 -69°; C15-S16-C19-C20 153°; P2 on C4 equatorial; C8 on C7 axial; S14 on C15 equatorial; S16 on C15 axial; C6 on C7 equatorial; C11 on C10 equatorial; S16 on C15 equatorial; C22 on C15 axial | 0.51
3: C1-P2-C4-C5 175°; C9-C10-C11-N12 124°; C11-N12-O13-H41 -180°; S14-C15-S16-O17 -60°; C15-S16-C19-C20 158° | 0.98
4: C1-P2-C4-C5 46°; C9-C10-C11-N12 82°; C11-N12-O13-H41 178°; S14-C15-S16-O17 -62°; C15-S16-C19-C20 160° | 1.20
5: C1-P2-C4-C5 -45°; C9-C10-C11-N12 126°; C11-N12-O13-H41 -180°; S14-C15-S16-O17 -60°; C15-S16-C19-C20 157° | 1.77

### CP(C)[C@H]1CC[C@H]2CC[C@@H](/C=N/O)S[C@@]2(S(=O)(=O)C2CC2)C1

1: C1-P2-C4-C5 175°; C9-C10-C11-N12 4°; C11-N12-O13-H41 179°; S14-C15-S16-O17 171°; C15-S16-C19-C20 164° | 0.00
2: C1-P2-C4-C5 176°; C9-C10-C11-N12 -127°; C11-N12-O13-H41 -179°; S14-C15-S16-O17 -63°; C15-S16-C19-C20 -90° | 0.75
3: C1-P2-C4-C5 69°; C9-C10-C11-N12 9°; C11-N12-O13-H41 180°; S14-C15-S16-O17 174°; C15-S16-C19-C20 -90° | 0.86
4: C1-P2-C4-C5 170°; C9-C10-C11-N12 -122°; C11-N12-O13-H41 -180°; S14-C15-S16-O17 170°; C15-S16-C19-C20 -92° | 1.25
5: C1-P2-C4-C5 59°; C9-C10-C11-N12 6°; C11-N12-O13-H41 179°; S14-C15-S16-O17 174°; C15-S16-C19-C20 -91° | 1.63